# Enthalpies of homolysis (computed, isolated molecules, 298.15 K, ±0.4 kcal/mol)

## O=CCC(O)C1CC1

bond: radicals formed, enthalpy of homolysis (kcal/mol)
C-H: O=CCC(O)C1[CH]C1 + hydrogen atom ([H]), 109.9
C-H: O=CCC(O)[C]1CC1 + hydrogen atom ([H]), 107.6
O-H: [O]C(CC=O)C1CC1 + hydrogen atom ([H]), 107.5
C-C: O=CC[CH]O + [CH]1CC1, 95.7
C-H: O=CC[C](O)C1CC1 + hydrogen atom ([H]), 95.5
C-O: O=CC[CH]C1CC1 + hydroxyl radical ([OH]), 95.2
C-H: O=C[CH]C(O)C1CC1 + hydrogen atom ([H]), 93.0
C-H: O=[C]CC(O)C1CC1 + hydrogen atom ([H]), 89.9
C-C: formyl radical ([CH]=O) + [CH2]C(O)C1CC1, 85.8
C-C: [CH2]C=O + O[CH]C1CC1, 80.4

## O=CCC(O)C1CCC1

O-H: [O]C(CC=O)C1CCC1 + hydrogen atom ([H]), 108.8
C-H: O=CCC(O)C1[CH]CC1 + hydrogen atom ([H]), 100.6
C-H: O=CCC(O)C1C[CH]C1 + hydrogen atom ([H]), 100.0
C-H: O=CCC(O)[C]1CCC1 + hydrogen atom ([H]), 99.9
C-O: O=CC[CH]C1CCC1 + hydroxyl radical ([OH]), 96.9
C-H: O=CC[C](O)C1CCC1 + hydrogen atom ([H]), 93.3
C-H: O=C[CH]C(O)C1CCC1 + hydrogen atom ([H]), 92.9
C-H: O=[C]CC(O)C1CCC1 + hydrogen atom ([H]), 89.9
C-C: O=CC[CH]O + [CH]1CCC1, 87.9
C-C: formyl radical ([CH]=O) + [CH2]C(O)C1CCC1, 86.3
C-C: [CH2]C=O + O[CH]C1CCC1, 81.1

## O=CCC(O)C1CO1

O-H: [O]C(CC=O)C1CO1 + hydrogen atom ([H]), 108.5
C-H: O=CCC(O)C1[CH]O1 + hydrogen atom ([H]), 104.6
C-H: O=CCC(O)[C]1CO1 + hydrogen atom ([H]), 104.2
C-O: O=CC[CH]C1CO1 + hydroxyl radical ([OH]), 94.6
C-H: O=C[CH]C(O)C1CO1 + hydrogen atom ([H]), 93.0
C-C: O=CC[CH]O + [CH]1CO1, 92.7
C-H: O=CC[C](O)C1CO1 + hydrogen atom ([H]), 92.5
C-H: O=[C]CC(O)C1CO1 + hydrogen atom ([H]), 90.0
C-C: formyl radical ([CH]=O) + [CH2]C(O)C1CO1, 84.7
C-C: [CH2]C=O + O[CH]C1CO1, 77.7

## O=CCC(O)CF

C-F: [CH2]C(O)CC=O + fluorine atom ([F]), 113.2
O-H: [O]C(CF)CC=O + hydrogen atom ([H]), 109.4
C-H: O=CCC(O)[CH]F + hydrogen atom ([H]), 101.1
C-O: O=CC[CH]CF + hydroxyl radical ([OH]), 97.3
C-H: O=CC[C](O)CF + hydrogen atom ([H]), 93.2
C-H: O=C[CH]C(O)CF + hydrogen atom ([H]), 93.0
C-H: O=[C]CC(O)CF + hydrogen atom ([H]), 90.4
C-C: O=CC[CH]O + [CH2]F, 88.4
C-C: formyl radical ([CH]=O) + [CH2]C(O)CF, 85.0
C-C: [CH2]C=O + O[CH]CF, 80.8

## OB(O)CC(O)C1CO1

B-O: hydroxyl radical ([OH]) + O[B]CC(O)C1CO1, 152.5
O-H: [O]B(O)CC(O)C1CO1 + hydrogen atom ([H]), 114.9
O-H: [O]C(CB(O)O)C1CO1 + hydrogen atom ([H]), 108.8
C-B: O[B]O + [CH2]C(O)C1CO1, 107.6
C-H: OB(O)CC(O)C1[CH]O1 + hydrogen atom ([H]), 106.5
C-H: OB(O)CC(O)[C]1CO1 + hydrogen atom ([H]), 105.5
C-H: OB(O)[CH]C(O)C1CO1 + hydrogen atom ([H]), 95.4
C-C: O[CH]CB(O)O + [CH]1CO1, 94.8
C-O: OB(O)C[CH]C1CO1 + hydroxyl radical ([OH]), 94.0
C-H: OB(O)C[C](O)C1CO1 + hydrogen atom ([H]), 92.8
C-C: [CH2]B(O)O + O[CH]C1CO1, 83.1

## OC(CCl)CCl

O-H: [O]C(CCl)CCl + hydrogen atom ([H]), 109.4
C-H: OC([CH]Cl)CCl + hydrogen atom ([H]), 99.0
C-O: hydroxyl radical ([OH]) + ClC[CH]CCl, 95.4
C-H: O[C](CCl)CCl + hydrogen atom ([H]), 94.5
C-Cl: [CH2]C(O)CCl + chlorine atom ([Cl]), 85.0
C-C: O[CH]CCl + [CH2]Cl, 84.5

## OC(CS)CCl

O-H: [O]C(CS)CCl + hydrogen atom ([H]), 108.6
C-H: OC([CH]Cl)CS + hydrogen atom ([H]), 98.3
C-O: hydroxyl radical ([OH]) + SC[CH]CCl, 95.1
C-H: OC([CH]S)CCl + hydrogen atom ([H]), 94.5
C-H: O[C](CS)CCl + hydrogen atom ([H]), 91.3
S-H: OC(C[S])CCl + hydrogen atom ([H]), 87.2
C-Cl: [CH2]C(O)CS + chlorine atom ([Cl]), 85.4
C-C: O[CH]CS + [CH2]Cl, 84.8
C-C: O[CH]CCl + [CH2]S, 80.3
C-S: [CH2]C(O)CCl + sulfanyl radical ([SH]), 75.9

## OC(Cl)CS

O-H: [O]C(Cl)CS + hydrogen atom ([H]), 108.3
C-O: hydroxyl radical ([OH]) + SC[CH]Cl, 97.2
C-H: O[C](Cl)CS + hydrogen atom ([H]), 96.9
C-H: OC(Cl)[CH]S + hydrogen atom ([H]), 95.1
S-H: OC(Cl)C[S] + hydrogen atom ([H]), 88.2
C-C: O[CH]Cl + [CH2]S, 83.8
C-Cl: O[CH]CS + chlorine atom ([Cl]), 83.6
C-S: [CH2]C(O)Cl + sulfanyl radical ([SH]), 76.8